Reaction thermochemistry (computed, gas phase, 298.15 K, from a machine-learned potential, ±0.03 eV):

reaction: reaction enthalpy (eV)
- CN(C)c1ccncc1O + nitric acid, O[N+](=O)[O-] → CN(C)c1ccnc([N+](=O)[O-])c1O + water, O: -1.363
- CN(C)c1ccncc1O + chlorine, ClCl → CN(C)c1cc(Cl)ncc1O + hydrogen chloride, Cl: -1.327
- CN(C)c1ccncc1S(C)(=O)=O + chlorine, ClCl → CN(C)c1ccncc1S(=O)(=O)CCl + hydrogen chloride, Cl: -1.021
- CN(C)c1ccncc1S(C)(=O)=O + chlorine, ClCl → CN(CCl)c1ccncc1S(C)(=O)=O + hydrogen chloride, Cl: -1.426
- CN(C)c1cnccc1Br + chlorine, ClCl → CN(C)c1cncc(Cl)c1Br + hydrogen chloride, Cl: -1.158
- CN(C)c1cnccc1Br + chlorine, ClCl → CN(C)c1cnc(Cl)cc1Br + hydrogen chloride, Cl: -1.306
- CN(C)c1cnccc1C(=O)O + nitric acid, O[N+](=O)[O-] → CN(C)c1c(C(=O)O)ccnc1[N+](=O)[O-] + water, O: -1.058
- CN(C)c1cnccc1C(=O)O + methanol, CO → COC(=O)c1ccncc1N(C)C + water, O: -0.039